Conformers, computed (isolated molecules, atoms numbered as in the SMILES, hydrogens last, ±0.1 kcal/mol)

C=C[C@H]1CC[C@@H]2CCCCC[C@@H]21

conformer: shape | ΔE (kcal/mol)
- 1: C1-C2-C3-C4 122° | 0.00
- 2: C1-C2-C3-C4 3° | 1.12
- 3: C1-C2-C3-C4 -120° | 1.34
- 4: C1-C2-C3-C4 122° | 1.91
- 5: C1-C2-C3-C4 0° | 2.96

C=C[C@H]1CC[C@H]2CCCN[C@@H]2OC1

- 1: C1-C2-C3-C4 120°; C5 on C6 equatorial; O12 on C11 equatorial | 0.00
- 2: C1-C2-C3-C4 123°; C5 on C6 equatorial; O12 on C11 equatorial | 1.07
- 3: C1-C2-C3-C4 -4°; C5 on C6 equatorial; O12 on C11 equatorial | 1.25
- 4: C1-C2-C3-C4 -9°; C5 on C6 equatorial; O12 on C11 equatorial | 1.50
- 5: C1-C2-C3-C4 -99°; C5 on C6 equatorial; O12 on C11 equatorial | 1.59